**Calculated geometry (gas phase, Å, at the energy minimum)**

C=CCOC(=O)/C=C/c1ccc(OC)cc1, C13H14O3

Rotational constants (GHz): 2.280, 0.145, 0.137

30
C=CCOC(=O)/C=C/c1ccc(OC)cc1 C13H14O3
O 1.5302 1.6778 -2.3958
O -2.5436 -0.5452 4.6872
H 0.1789 -1.0474 -1.1116
H 4.2547 -1.1664 -5.4751
C -0.7897 1.4266 2.1299
H -0.8583 -1.6427 0.7119
C -1.6733 -1.1500 2.6099
C 2.0740 0.0072 -4.3432
C -1.4490 1.1450 3.3247
H -1.6043 1.9334 4.0442
H 3.3381 -2.4396 -6.4511
C -1.0184 -0.8542 1.4338
H 0.4543 1.8441 -0.1473
C 0.4386 0.0007 -1.0850
H -2.0275 -2.1491 2.8193
C -1.8927 -0.1505 3.5656
H -3.4005 1.2518 5.2727
C 1.1614 0.5370 -2.2505
H -3.3188 -0.0573 6.4715
C 2.1600 -1.1558 -5.2684
H -0.4455 2.4358 1.9453
C 0.1402 0.8094 -0.0585
H -1.8500 0.8529 6.0550
H 1.5205 0.8359 -4.7854
C 3.3105 -1.6133 -5.7564
H 3.0616 0.3708 -4.0632
C -0.5601 0.4465 1.1675
C -2.7856 0.4434 5.6709
H 1.2221 -1.6172 -5.5521
O 1.3723 -0.4296 -3.1659

C=CCOC(=O)/C=C\c1ccc(OC)cc1, C13H14O3

Rotational constants (GHz): 1.295, 0.192, 0.173

30
C=CCOC(=O)/C=C\c1ccc(OC)cc1 C13H14O3
H 1.3050 2.3593 -2.0098
C 0.9501 1.5419 -1.3988
C 0.5156 -0.5984 1.0336
H -4.5944 1.9567 -4.0068
C 0.4865 -2.9643 4.4818
H 2.8633 0.1377 4.0110
O 1.3771 -1.8681 4.3813
C -1.3857 0.6377 -4.0342
H 2.2858 2.1562 0.0027
C 1.3311 -1.1391 3.2395
H -0.2066 -2.2337 2.1953
C 1.3907 0.4881 0.9439
H -0.1439 -0.8162 0.2106
O -0.7090 -0.2040 -1.6368
H -0.5514 -2.6339 4.4219
H -3.0239 0.7437 -2.5702
C -2.7498 1.0344 -3.5757
C -0.1108 0.7620 -2.0534
H -1.2432 -0.4386 -3.9518
C 2.2338 0.7352 2.0432
H 0.6793 -3.7011 3.7009
H -1.2142 0.9578 -5.0583
H 0.6706 -3.4089 5.4536
C 0.4829 -1.4044 2.1668
C -3.6046 1.6968 -4.3521
O -0.3576 1.2957 -3.2688
H -3.3354 1.9917 -5.3581
H 2.9202 1.5712 2.0025
C 2.2116 -0.0577 3.1719
C 1.5272 1.4025 -0.1858

C=CCOC(=O)/C=C/c1ccccc1, C12H12O2

Rotational constants (GHz): 2.521, 0.227, 0.217

26
C=CCOC(=O)/C=C/c1ccccc1 C12H12O2
H 4.1701 0.0628 -0.7589
H 3.7415 0.8692 1.6188
C -0.6304 -0.8309 0.3428
H 5.6849 1.5856 -1.9422
C -4.8161 -1.2624 -0.3393
H 5.2446 2.9393 -0.7646
C 1.5483 0.2271 0.5923
O 2.1774 -0.7739 0.8405
C -2.6633 -2.2041 0.1781
C 4.2960 1.0883 -0.4371
C 3.5177 1.5070 0.7654
H -0.3164 1.2690 0.1288
H -0.1026 -1.7543 0.5553
H 3.7168 2.5459 1.0137
C -2.0681 -0.9421 0.1017
H -2.4391 1.1481 -0.2697
H -4.4697 -3.3489 0.0246
C 5.1166 1.9132 -1.0841
C -4.0267 -2.3654 -0.0400
H -5.8764 -1.3830 -0.5093
H -2.0480 -3.0627 0.4126
O 2.0973 1.4542 0.5193
C -4.2344 0.0016 -0.4207
C 0.0991 0.2925 0.3290
H -4.8444 0.8626 -0.6543
C -2.8750 0.1612 -0.2026

C=CCOC(=O)/C=C\c1ccccc1, C12H12O2

Rotational constants (GHz): 0.973, 0.593, 0.433

26
C=CCOC(=O)/C=C\c1ccccc1 C12H12O2
H 1.6600 2.4960 0.5874
H 1.0215 -1.1451 3.4901
C 2.0213 1.5719 -1.3123
H -2.1851 -2.4393 -2.1949
H 3.1670 1.6040 0.4994
O 1.8320 1.2502 2.7740
C 2.1251 1.5988 0.1751
C -0.3436 -1.4447 1.9278
C -1.0470 -1.0601 0.6925
C -1.4817 0.2503 0.4815
H -2.9214 -0.1057 -2.5647
O 1.4740 0.4435 0.7068
H -1.2985 0.9993 1.2403
H -0.7063 -2.3448 2.4121
C 0.6626 -0.7981 2.5316
C -2.1536 0.5917 -0.6838
H 0.8057 -0.1347 -1.5467
C -1.9887 -1.6838 -1.4474
H 1.3192 0.7338 -3.0998
H -1.0108 -3.0497 -0.1125
H -2.4843 1.6095 -0.8343
C -1.3275 -2.0277 -0.2741
C -2.4021 -0.3727 -1.6554
H 2.5489 2.3755 -1.8125
C 1.3683 0.4096 2.0419
C 1.3450 0.6721 -2.0219